Enthalpies of homolysis, computed (gas phase, 298.15 K, some bonds left out, ±0.02 eV)

CS(=O)COC(=N)CBr:

bond: radicals formed | enthalpy of homolysis (eV)
C-S: C[S]=O + [CH2]OC(=N)CBr | 2.183
C-S: [CH3] + N=C(CBr)OC[S]=O | 2.348
C-Br: [CH2]C(=N)OCS(C)=O + [Br] | 2.722
C-O: [CH2]S(C)=O + N=C([O])CBr | 3.428
C-H: CS(=O)COC(=N)[CH]Br + [H] | 4.021
C-C: CS(=O)CO[C]=N + [CH2]Br | 4.057
C-H: CS(=O)[CH]OC(=N)CBr + [H] | 4.261
C-H: [CH2]S(=O)COC(=N)CBr + [H] | 4.375
N-H: CS(=O)COC(=[N])CBr + [H] | 4.376

O=C(O)c1cc(-c2ccccc2)on1:

C-C: O=[C]O + [c]1cc(-c2ccccc2)on1 | 4.661
C-O: O=[C]c1cc(-c2ccccc2)on1 + [OH] | 4.766
O-H: [O]C(=O)c1cc(-c2ccccc2)on1 + [H] | 4.838
C-H: O=C(O)c1cc(-c2c[c]ccc2)on1 + [H] | 4.910
C-H: O=C(O)c1cc(-c2cc[c]cc2)on1 + [H] | 4.911
C-H: O=C(O)c1cc(-c2[c]cccc2)on1 + [H] | 4.924
C-H: O=C(O)c1[c]c(-c2ccccc2)on1 + [H] | 5.335
C-C: O=C(O)c1c[c]on1 + [c]1ccccc1 | 5.547

CN(C)C1CCC(C(=O)O)CC1:

C-N: [CH3] + C[N]C1CCC(C(=O)O)CC1 | 3.312
C-N: C[N]C + O=C(O)C1CC[CH]CC1 | 3.362
C-H: CN(C)C1CC[C](C(=O)O)CC1 + [H] | 3.943
C-H: [CH2]N(C)C1CCC(C(=O)O)CC1 + [H] | 3.952
C-H: CN(C)[C]1CCC(C(=O)O)CC1 + [H] | 3.984
C-C: CN(C)C1CC[CH]CC1 + O=[C]O | 3.991
C-H: CN(C)C1[CH]CC(C(=O)O)CC1 + [H] | 4.286
C-H: CN(C)C1C[CH]C(C(=O)O)CC1 + [H] | 4.313
O-H: CN(C)C1CCC(C([O])=O)CC1 + [H] | 4.722
C-O: CN(C)C1CCC([C]=O)CC1 + [OH] | 4.724